Calculated reaction thermochemistry (isolated molecules, 298.15 K, from a machine-learned potential, ±3 kJ/mol):

reaction: type | reaction enthalpy (kJ/mol)
CSCOC(=O)C(N)C(C)(C)C + water (O) ⇌ CC(C)(C)C(N)C(=O)O + CSCO: hydrolysis of the C(=O)-O bond | 9.7
CSCOC(=O)C(N)C(C)(C)C + chlorine (ClCl) ⇌ CSCOC(=O)C(N)C(C)(C)CCl + hydrogen chloride (Cl): chlorination of a saturated carbon | -122.8
CSCOC(=O)C(N)C(C)(C)C + methane (C) ⇌ CC(C)(C)CN + CSCOC(C)=O: exchange of groups with methane | 16.2
CSCOC(=O)C(N)C(C)(C)C + methane (C) ⇌ CC(N)C(C)(C)C + CSCOC=O: exchange of groups with methane | 43.7
CC(C)(C)c1ncc(C(F)(F)F)cn1 + nitric acid (O[N+](=O)[O-]) ⇌ CC(C)(C)c1ncc(C(F)(F)F)c([N+](=O)[O-])n1 + water (O): nitration of the aromatic ring with nitric acid | -90.5
CC(C)(C)c1ncc(C(F)(F)F)cn1 + methane (C) ⇌ isobutane (CC(C)C) + Cc1ncc(C(F)(F)F)cn1: exchange of groups with methane | 15.7
CC(C)(C)c1ncc(C(F)(F)F)cn1 + chlorine (ClCl) ⇌ CC(C)(CCl)c1ncc(C(F)(F)F)cn1 + hydrogen chloride (Cl): chlorination of a saturated carbon | -122.0
CC(C)(C)c1ncc(C(F)(F)F)cn1 + methane (C) ⇌ Cc1cnc(C(C)(C)C)nc1 + fluoroform (FC(F)F): exchange of groups with methane | 12.3
O=C(O)N1C(C(F)F)CC2CCCC21 + methylamine (CN) ⇌ CNC(=O)N1C(C(F)F)CC2CCCC21 + water (O): condensation of the acid with methylamine | -10.2
O=C(O)N1C(C(F)F)CC2CCCC21 + chlorine (ClCl) ⇌ O=C(O)N1C2CCCC2CC1C(F)(F)Cl + hydrogen chloride (Cl): chlorination of a saturated carbon | -115.3
O=C(O)N1C(C(F)F)CC2CCCC21 + chlorine (ClCl) ⇌ O=C(O)N1C2CCCC2C(Cl)C1C(F)F + hydrogen chloride (Cl): chlorination of a saturated carbon | -112.6
O=C(O)N1C(C(F)F)CC2CCCC21 + methanol (CO) ⇌ COC(=O)N1C(C(F)F)CC2CCCC21 + water (O): esterification with methanol | -16.1
CN(CCc1ccccc1)[N+](=O)[O-] + methane (C) ⇌ ethylbenzene (CCc1ccccc1) + CN(C)[N+](=O)[O-]: exchange of groups with methane | 24.8
CN(CCc1ccccc1)[N+](=O)[O-] + chlorine (ClCl) ⇌ O=[N+]([O-])N(CCl)CCc1ccccc1 + hydrogen chloride (Cl): chlorination of a saturated carbon | -120.7
CN(CCc1ccccc1)[N+](=O)[O-] + chlorine (ClCl) ⇌ CN(CCc1ccccc1Cl)[N+](=O)[O-] + hydrogen chloride (Cl): chlorination of the aromatic ring | -127.9
CN(CCc1ccccc1)[N+](=O)[O-] + chlorine (ClCl) ⇌ CN(CC(Cl)c1ccccc1)[N+](=O)[O-] + hydrogen chloride (Cl): chlorination of a saturated carbon | -122.0